# Computed proton affinities of NC=CC(F)C=O (isolated molecules, 298.15 K, ±0.4 kcal/mol)

| ion formed | atom | proton affinity (kcal/mol) |
| --- | --- | --- |
| [NH3+]C=CC(F)C=O | N | 206.6 |